**Geometry (computed, gas phase, Å, at the energy minimum)**

28
C10H15NOS
C -2.720 -1.073 -0.801
H 3.110 -1.538 0.743
H 0.072 -2.219 0.860
H 2.660 -1.050 -1.603
H -1.781 3.501 1.514
C 0.612 -1.995 -0.061
H -0.077 -2.059 -0.901
C -1.217 2.639 1.190
C -0.855 0.779 -0.271
C 1.308 -0.633 0.027
C -0.060 2.255 1.849
H 0.295 2.807 2.710
S -1.503 -0.103 -1.713
C 1.940 -0.280 -1.326
H -3.407 -0.369 -0.334
H -2.487 2.134 -0.487
C 0.332 0.476 0.423
H 2.467 0.672 -1.262
N 0.695 1.221 1.475
H -2.233 -1.697 -0.057
H 1.364 -2.771 -0.205
H -3.242 -1.682 -1.535
H 2.034 -1.003 2.044
H 2.981 0.180 1.157
O -2.299 0.885 -2.478
C 2.427 -0.750 1.061
C -1.614 1.882 0.101
H 1.199 -0.211 -2.120
SMILES: C[S@@](=O)c1cccnc1C(C)(C)C

29
C11H16N2
H 4.167 1.256 -1.840
H -1.509 -2.535 -0.144
N -0.640 -0.685 0.408
C -3.429 -0.704 -0.178
H 2.586 -0.637 -1.695
N -2.878 -1.450 0.951
C 3.481 1.191 -1.007
C 0.736 -1.130 0.241
C 1.698 0.024 0.139
H 2.583 2.846 1.806
H -4.437 -0.379 0.077
H -1.078 -0.679 -1.659
C 2.591 0.123 -0.924
C 1.703 1.016 1.120
H 0.847 -1.774 -0.647
H 0.997 0.949 1.937
H -2.922 0.936 -1.497
H -3.515 -1.400 -1.017
C -1.508 -1.825 0.701
H -1.109 -2.340 1.574
H 4.169 3.005 -0.089
H -2.902 -0.865 1.778
C -2.550 0.473 -0.582
C -1.120 0.000 -0.787
H 0.991 -1.740 1.112
C 2.588 2.083 1.040
H -2.563 1.229 0.206
C 3.482 2.173 -0.025
H -0.459 0.841 -0.997
SMILES: c1ccc(CN2CCCNC2)cc1

23
C9H8BF3O2
C -0.914 0.523 1.928
H -0.461 -2.975 -3.029
H 0.492 1.063 -2.633
O 1.401 -1.992 -3.884
C -1.626 0.382 3.240
F -1.137 1.215 4.166
F -1.510 -0.859 3.735
H 1.979 1.508 -1.763
H 0.935 1.142 2.824
C -0.907 0.312 -0.465
C -1.580 0.221 0.746
H -1.425 0.074 -1.384
C 1.089 0.993 0.690
O -0.175 -2.365 -2.333
C 0.429 0.715 -0.510
C 0.939 -1.763 -2.788
F -2.935 0.633 3.128
B 1.675 -0.693 -1.896
C 1.171 0.783 -1.831
H -2.618 -0.077 0.770
C 0.422 0.906 1.903
H 2.127 1.296 0.668
H 2.631 -1.043 -1.285
SMILES: O=C(O)BCc1ccc(C(F)(F)F)cc1

51
C16H27N5O2S
H 3.122 -0.119 -3.332
H -1.481 -1.311 -0.526
H 1.765 -2.381 1.880
H 2.021 0.584 -0.796
N -0.581 -0.924 -3.685
H -3.249 0.317 2.033
H 1.285 -3.457 0.570
H 1.727 2.443 1.603
C 1.539 1.450 -0.335
H -3.388 -1.166 1.080
H 2.583 -0.469 1.367
H -0.402 2.281 -0.787
C 2.069 -0.333 -3.463
C -2.698 -0.389 1.406
H -1.513 -2.049 2.174
N -2.092 0.257 0.233
C 0.333 -1.537 0.485
H -3.105 2.549 1.185
C -0.809 0.816 0.701
H -1.371 1.559 2.663
C 0.927 -2.704 1.266
H -2.152 3.816 1.929
C 0.008 1.312 -0.496
H 2.707 0.516 2.815
H 1.125 -1.101 -0.125
C 2.147 1.597 1.062
C 0.260 -1.533 -2.856
H -1.479 -0.619 3.201
C 1.302 0.353 -4.392
N 0.767 -0.012 2.417
H -0.131 2.489 1.903
H -0.715 0.520 -5.143
C -1.490 -0.963 2.168
C -0.043 0.020 -4.458
N 1.556 -1.286 -2.681
H 3.206 1.826 0.919
H -1.870 3.392 0.250
N -0.748 -2.023 -0.396
H -2.691 0.966 -0.169
S -0.448 -2.800 -1.784
O 0.578 -3.765 -1.577
H 1.856 2.308 -0.931
C -2.104 2.980 1.232
H -0.191 0.648 -1.339
H 1.730 1.114 -5.027
H 0.180 -3.168 1.907
C -1.062 1.970 1.703
C 2.098 0.343 1.926
H 0.861 -0.732 3.120
O -1.708 -3.152 -2.339
C -0.232 -0.432 1.439
SMILES: CC[C@@]12CCCCN[C@@]1([C@@H](C)NS(=O)(=O)c1ncccn1)CCN2

51
C16H27N5O2S
C 0.240 -4.261 4.844
C -1.950 -0.101 -0.830
N -0.214 -1.680 0.841
C -0.408 0.063 -0.826
H 2.414 2.037 -3.474
H -0.172 -2.258 0.008
N 0.576 -1.789 3.751
H 1.916 0.954 0.741
N -1.274 1.588 -2.337
H 1.179 3.080 -1.699
H -1.214 4.505 0.400
H -0.315 4.386 -1.104
H 0.350 0.027 -4.191
C -0.633 2.482 -0.078
O -2.036 -1.055 2.419
C 1.362 -0.769 -2.500
C -1.059 3.888 -0.484
H -0.615 -1.110 -2.464
H 0.742 2.271 -3.921
C 1.307 -2.153 4.804
H -3.092 0.560 -2.591
C -0.285 -2.704 3.312
N 0.103 -0.943 -1.772
H -2.218 -1.109 -1.142
C 1.399 1.682 -3.281
H 0.229 2.542 0.590
C -0.267 1.558 -1.270
H 1.807 -0.381 1.889
H -1.441 2.039 0.507
H 1.882 1.584 -1.186
C 1.294 0.204 -3.673
N -0.505 -3.919 3.787
C 0.126 -0.276 0.591
H 2.219 -0.710 0.209
H -0.434 0.311 1.316
H 2.015 -1.424 5.176
H -2.354 0.030 0.171
S -1.297 -2.174 1.922
H 0.073 -5.251 5.246
H -1.439 2.529 -2.669
C 1.174 -3.402 5.399
C 1.613 -0.084 0.861
H 1.631 -1.757 -2.879
H 1.771 -3.688 6.251
C -2.485 0.976 -1.788
H 2.091 -0.042 -4.378
C 1.098 1.997 -1.818
O -1.944 -3.327 1.396
H -2.000 3.873 -1.035
H -3.109 1.688 -1.237
H 2.152 -0.485 -1.808
SMILES: CC[C@@]12CCCCN[C@]1([C@H](C)NS(=O)(=O)c1ncccn1)CCN2

12
C5H6O
C -2.010 0.630 0.376
C 1.258 -0.557 -0.830
C -1.008 -0.483 0.484
C 2.469 0.028 -0.231
H -1.648 1.421 -0.275
O 3.545 0.042 -0.784
H -2.215 1.052 1.359
H -1.239 -1.313 1.143
H 1.352 -1.006 -1.810
H 2.332 0.464 0.773
H -2.950 0.253 -0.023
C 0.114 -0.530 -0.182
SMILES: CC=C=CC=O